## Reaction enthalpies from bond strengths (computed, isolated molecules, 298.15 K, bond dissociation enthalpies in kcal/mol, ±0.5 kcal/mol)

C1CC2SCSCC2N1 + ClCl (chlorine) → ClC1SCSC2CCNC12 + Cl (hydrogen chloride): ΔH -29.9 kcal/mol
  broken: C-H in C1CC2SCSCC2N1 93.1, Cl-Cl in ClCl (chlorine) 57.8
  formed: C-Cl in ClC1SCSC2CCNC12 77.8, H-Cl in Cl (hydrogen chloride) 103.0